Calculated enthalpies of homolysis of C#CCC(=O)C=[N+]=[N-] (gas phase, 298.15 K, ±0.5 kcal/mol)

bond,radicals formed,enthalpy of homolysis (kcal/mol)
C-C,[C]#C + [CH2]C(=O)C=[N+]=[N-],117.4
C-C,C#C[CH2] + [N-]=[N+]=C[C]=O,70.0
C-C,C#CC[C]=O + [CH]=[N+]=[N-],88.9
C-H,[C]#CCC(=O)C=[N+]=[N-] + [H],131.6
C-H,C#C[CH]C(=O)C=[N+]=[N-] + [H],86.4
C-H,C#CCC(=O)[C]=[N+]=[N-] + [H],104.3